## Tautomeric equilibria (calculated, isolated molecules, 298.15 K, ±0.4 kcal/mol)

tautomer A: tautomer B | ΔH (A to B) (kcal/mol) | ΔG (A to B) (kcal/mol)
COC(=N)CC=C(O)O: COC(=N)CCC(=O)O | -21.4 | -22.2